Conformers of C[Si](C)(C)/C=C/C=C/c1ccc(Cl)cc1 (computed, isolated molecules, atoms numbered as in the SMILES, hydrogens last, machine-learned potential, ±0.1 kcal/mol)

conformer: shape, relative energy (kcal/mol)
1: C1-Si2-C5-C6 120°; C5-C6-C7-C8 180°; C7-C8-C9-C10 177°, 0.00
2: C1-Si2-C5-C6 5°; C5-C6-C7-C8 -178°; C7-C8-C9-C10 9°, 0.05
3: C1-Si2-C5-C6 2°; C5-C6-C7-C8 -28°; C7-C8-C9-C10 168°, 3.20
4: C1-Si2-C5-C6 -123°; C5-C6-C7-C8 23°; C7-C8-C9-C10 -4°, 3.30